Deprotonation enthalpies, calculated (gas phase, 298.15 K, ±0.02 eV)

CP(C)CN(C=O)CC#N

ion formed: atom; deprotonation enthalpy (eV)
CP(C)CN(C=O)[CH-]C#N: C; 15.367

CP(C)CN(C=O)CC=O

CP(C)CN(C=O)[CH-]C=O: C; 15.001

CP(C)CN(C=O)CCC(=O)O

CP(C)CN(C=O)CCC(=O)[O-]: O; 14.621
CP(C)CN(C=O)C[CH-]C(=O)O: C; 15.274

CS(=O)(=O)CN(C=O)CCC#N

CS(=O)(=O)[CH-]N(C=O)CCC#N: C; 15.095
[CH2-]S(=O)(=O)CN(C=O)CCC#N: C; 15.161
CS(=O)(=O)CN(C=O)C[CH-]C#N: C; 15.210

CS(=O)(=O)CN(C=O)CCc1ccccc1

[CH2-]S(=O)(=O)CN(C=O)CCc1ccccc1: C; 15.418
CS(=O)(=O)[CH-]N(C=O)CCc1ccccc1: C; 15.442

CS(=O)(=O)CN(C=O)CO

CS(=O)(=O)CN(C=O)C[O-]: O; 15.111
CS(=O)(=O)[CH-]N(C=O)CO: C; 15.296
[CH2-]S(=O)(=O)CN(C=O)CO: C; 15.394

CS(=O)CN(C=O)CC1CCC1

CS(=O)[CH-]N(C=O)CC1CCC1: C; 15.777
[CH2-]S(=O)CN(C=O)CC1CCC1: C; 15.808